Calculated positions (Å) and forces (eV/Å, ±0.009), distorted molecules. Atoms in the order of the SMILES, hydrogens last

**COC(=O)CCc1ccccc1**

Energy above the relaxed shape: 0.49 eV

atom  x (Å)  y (Å)  z (Å)  Fx (eV/Å)  Fy (eV/Å)  Fz (eV/Å)
C1    2.32   -2.74  -0.70  -0.87      -0.70      -0.93
O2    2.16   -1.61  0.14   1.14       -0.12      -0.06
C3    1.01   -1.60  0.78   0.17       2.93       1.37
O4    0.12   -2.35  0.57   -1.36      -1.36      0.01
C5    0.95   -0.36  1.75   -1.36      -0.62      -2.27
C6    -0.52  0.22   1.72   1.27       -0.95      2.22
C7    -0.91  0.87   0.48   -0.07      1.40       -1.71
C8    -1.64  0.19   -0.49  1.01       0.27       1.52
C9    -1.93  0.79   -1.67  -0.80      1.45       -2.93
C10   -1.55  2.11   -2.00  0.58       -1.11      2.64
C11   -0.84  2.80   -0.99  -0.77      0.21       -1.85
C12   -0.52  2.22   0.19   -0.08      -2.29      1.75
H13   2.28   -3.68  -0.12  -0.13      0.45       -0.24
H14   3.28   -2.63  -1.15  0.58       0.07       -0.24
H15   1.54   -2.73  -1.50  0.66       -0.17      0.77
H16   1.65   0.38   1.37   -0.02      -0.12      0.24
H17   1.23   -0.70  2.72   0.12       -0.09      0.75
H18   -1.21  -0.58  2.04   0.14       0.05       -0.45
H19   -0.54  0.92   2.55   -0.09      0.40       0.10
H20   -1.92  -0.80  -0.31  -0.35      -0.98      0.13
H21   -2.49  0.26   -2.44  0.06       -0.11      0.24
H22   -1.82  2.59   -2.89  -0.25      0.31       -0.98
H23   -0.55  3.81   -1.15  0.23       0.76       -0.20
H24   0.02   2.74   0.95   0.20       0.32       0.13

**FC[C@@H]1CN1c1ccc(F)cc1**

Energy above the relaxed shape: 5.82 eV

atom  x (Å)  y (Å)  z (Å)  Fx (eV/Å)  Fy (eV/Å)  Fz (eV/Å)
F1    -0.36  -3.05  -1.91  -1.30      1.88       -1.75
C2    -1.14  -1.92  -2.50  1.46       0.77       4.52
C3    -1.15  -0.85  -1.18  -0.26      -0.68      0.34
C4    -1.34  0.69   -1.47  5.00       -7.09      -10.14
N5    -0.03  0.15   -0.96  -4.95      -2.25      -9.40
C6    0.38   0.48   0.18   4.33       -4.10      4.61
C7    0.55   1.76   0.59   -0.13      -2.05      2.87
C8    0.88   1.94   1.89   4.12       0.44       4.67
C9    1.42   0.85   2.72   0.02       1.29       -2.31
F10   2.12   1.13   3.91   -1.56      -0.44      -1.79
C11   1.53   -0.46  2.15   -2.50      4.63       -2.26
C12   1.03   -0.72  0.84   -0.43      6.97       4.42
H13   -2.18  -2.30  -2.63  1.22       0.52       -0.31
H14   -0.59  -1.39  -3.32  -0.63      -1.10      0.55
H15   -1.56  -1.37  -0.14  0.92       1.55       -2.85
H16   -1.81  1.04   -0.79  -5.98      5.10       7.21
H17   -1.62  0.84   -2.77  1.31       0.21       4.37
H18   0.23   2.58   0.14   -1.34      2.95       -2.62
H19   1.18   2.98   2.25   -0.96      -1.44      -0.34
H20   1.87   -1.03  2.89   1.88       -3.74      2.25
H21   1.10   -1.66  0.51   -0.22      -3.42      -2.05

**C=C[C@@H](C)C[C@H](F)C=C**

Energy above the relaxed shape: 0.32 eV

atom  x (Å)  y (Å)  z (Å)  Fx (eV/Å)  Fy (eV/Å)  Fz (eV/Å)
C1    -0.20  -2.64  0.35   -1.12      2.00       -1.27
C2    -0.39  -1.49  1.01   0.17       0.18       -0.83
C3    -0.97  -0.22  0.43   0.75       0.00       3.29
C4    -2.25  0.12   1.23   -0.89      -0.32      -2.16
C5    0.02   0.95   0.61   0.41       0.20       -0.87
C6    1.39   0.75   -0.05  -0.50      -1.24      -0.95
F7    2.16   1.84   0.24   0.44       0.60       0.16
C8    1.30   0.56   -1.56  -0.52      -0.98      1.23
C9    1.78   1.41   -2.45  -0.70      -0.48      -1.22
H10   -0.51  -2.65  -0.70  0.11       -0.37      0.13
H11   0.20   -3.48  0.78   0.74       -1.51      0.75
H12   -0.05  -1.43  2.01   0.14       0.10       1.01
H13   -1.18  -0.38  -0.58  -0.56      -0.09      -1.84
H14   -2.10  0.25   2.27   0.46       -0.04      1.03
H15   -2.99  -0.70  1.07   0.39       0.57       0.23
H16   -2.68  1.05   0.84   -0.01      -0.27      0.12
H17   0.24   1.17   1.65   -0.28      -0.21      0.34
H18   -0.42  1.87   0.19   0.14       -0.30      0.08
H19   1.90   -0.16  0.34   -0.32      0.52       0.07
H20   0.80   -0.37  -1.87  0.20       0.48       0.09
H21   1.61   1.23   -3.51  0.28       0.06       0.34
H22   2.24   2.29   -2.14  0.68       1.10       0.27